**Calculated enthalpies of isomers (gas phase, 298.15 K, from a machine-learned potential, ±0.9 kJ/mol)**

C6H9FO3

isomer	ΔH relative to the lowest isomer listed (kJ/mol)
CO/C(O)=C/C(=O)CCF	0.0
CO/C(O)=C\C(=O)CCF	64.3

C4H3F4N

isomer	ΔH relative to the lowest isomer listed (kJ/mol)
F/N=C/C=C/C(F)(F)F	0.0
F/N=C\C=C\C(F)(F)F	3.0
F/N=C/C=C\C(F)(F)F	9.0
F/N=C\C=C/C(F)(F)F	12.4

C12H11BBrClN4O5

isomer	ΔH relative to the lowest isomer listed (kJ/mol)
C=Cc1cncc(O[C@]2(Oc3n[nH]c(B(O)O)n3)OC[C@]2(Cl)Br)c1	0.0
C=Cc1cncc(O[C@]2(Oc3n[nH]c(B(O)O)n3)OC[C@@]2(Cl)Br)c1	6.6

C8H12O3

isomer	ΔH relative to the lowest isomer listed (kJ/mol)
CC[C@H](O)/C=C/C(=O)C(C)=O	0.0
CC[C@H](O)/C=C\C(=O)C(C)=O	1.7

C10H12FNO3

isomer	ΔH relative to the lowest isomer listed (kJ/mol)
COc1cc(C)c(OC/C=N\O)cc1F	0.0
COc1cc(C)c(OC/C=N/O)cc1F	2.2

C7H9NO2

isomer	ΔH relative to the lowest isomer listed (kJ/mol)
C#C[C@H]1CC[C@H]([N+](=O)[O-])C1	0.0
C#C[C@H]1CC[C@@H]([N+](=O)[O-])C1	1.8

C3H7ClO2S2

isomer	ΔH relative to the lowest isomer listed (kJ/mol)
CS(=O)(=O)C[C@H](S)Cl	0.0
CS(=O)(=O)CSCCl	1.7

C7H13NO2

isomer	ΔH relative to the lowest isomer listed (kJ/mol)
O=C[C@H]1CCCCN[C@@H]1O	0.0
O=C[C@H]1CCCCN[C@H]1O	8.5